Electron affinities of radicals (computed, isolated molecules, 298.15 K, machine-learned potential, ±0.5 kcal/mol):

radical	anion	electron affinity (kcal/mol)
CC(C)CSC(=O)[CH]C1CC1	CC(C)CSC(=O)[CH-]C1CC1	43.9
CC(C)CSC(=O)[CH]C1CCC1	CC(C)CSC(=O)[CH-]C1CCC1	47.7
CC(C)[CH]C(=O)SCc1ccccc1	CC(C)[CH-]C(=O)SCc1ccccc1	50.6
CC(C)[CH]C(=O)SCS	CC(C)[CH-]C(=O)SCS	51.4
[CH2]C(=O)SCc1ccco1	[CH2-]C(=O)SCc1ccco1	52.9
[CH2]C(=O)SCc1cccs1	[CH2-]C(=O)SCc1cccs1	54.0
CC(C)CC(=O)SC[S]	CC(C)CC(=O)SC[S-]	58.3